Isomers, computed (isolated molecules, 298.15 K):

**C8H11NO2 (±0.9 kJ/mol)**

isomer	relative enthalpy (kJ/mol)
NC/C=C\[C@@H](O)c1ccco1	0
NC/C=C/[C@@H](O)c1ccco1	1

**C18H21N3OS (±1.4 kJ/mol)**

isomer	relative enthalpy (kJ/mol)
Nc1cccc(N[C@@H]2CC[C@@H](NC(=O)c3ccccc3)SC2)c1	0
Nc1cccc(N[C@@H]2CC[C@H](NC(=O)c3ccccc3)SC2)c1	1

**C8H12N2O2 (±2 kJ/mol)**

isomer	relative enthalpy (kJ/mol)
CC(C)(C)c1nc(C(N)=O)co1	0
CC(C)(C)c1coc(C(N)=O)n1	18
CC(=O)N[C@@H](O)Cc1cc[nH]c1	20
CC(=O)Nc1coc(C(C)C)n1	25
CC(=O)Nc1nc(C(C)C)co1	34
CC(C)(C)c1cc(C(N)=O)on1	115
COc1nccnc1CCCO	120
CC(=O)Nc1cc(C(C)C)on1	126
OCC[C@@H](O)Cc1cccnn1	178
CCO[C@@H](C)c1cc(O)cnn1	199
CCO[C@@H](C)Oc1ccnnc1	221
CCOc1cccnc1N(C)O	266